Relaxed molecules, calculated positions (Å). Atoms in the order of the SMILES, hydrogens last

CP(C)c1ccc(N)s1

Bonds of each atom but hydrogen, with their lengths:
C1: P2 1.839, H10 1.090, H11 1.091, H12 1.088
P2: C1 1.839, C3 1.840, C4 1.801
C3: P2 1.840, H13 1.088, H14 1.090, H15 1.089
C4: P2 1.801, C5 1.368, S9 1.741
C5: C4 1.368, C6 1.422, H16 1.080
C6: C5 1.422, C7 1.369, H17 1.079
C7: C6 1.369, N8 1.394, S9 1.725
N8: C7 1.394, H18 1.007, H19 1.009
S9: C4 1.741, C7 1.725

Angles: C1–P2–C3 99°, C1–P2–C4 101°, C3–P2–C4 101°, P2–C4–C5 125°, P2–C4–S9 125°, C5–C4–S9 110°, C4–C5–C6 114°, C5–C6–C7 112°, C6–C7–N8 128°, C6–C7–S9 111°, N8–C7–S9 120°, C4–S9–C7 92°

19
CP(C)c1ccc(N)s1
C -2.698 -0.118 -0.477
P -1.545 1.250 -0.052
C -1.681 1.166 1.781
C 0.050 0.457 -0.321
C 1.070 0.965 -1.078
C 2.231 0.145 -1.126
C 2.082 -1.003 -0.396
N 2.970 -2.071 -0.276
S 0.524 -1.083 0.339
H -3.714 0.193 -0.236
H -2.471 -1.036 0.067
H -2.644 -0.317 -1.545
H -0.942 1.827 2.229
H -1.533 0.155 2.162
H -2.672 1.511 2.074
H 0.985 1.916 -1.583
H 3.130 0.387 -1.672
H 2.943 -2.528 0.621
H 3.916 -1.813 -0.512

CC(=O)CCC(=O)/C=C(/O)[N+](=O)[O-]

Bonds of each atom but hydrogen, with their lengths:
C1: C2 1.503, H14 1.085, H15 1.091, H16 1.091
C2: C1 1.503, O3 1.211, C4 1.517
O3: C2 1.211
C4: C2 1.517, C5 1.515, H17 1.093, H18 1.090
C5: C4 1.515, C6 1.507, H19 1.092, H20 1.091
C6: C5 1.507, O7 1.209, C8 1.502
O7: C6 1.209
C8: C6 1.502, C9 1.330, H21 1.082
C9: C8 1.330, O10 1.333, N11 1.474
O10: C9 1.333, H22 0.970
N11: C9 1.474, O12 1.227, O13 1.215
O12: N11 1.227
O13: N11 1.215

Angles: C1–C2–O3 122°, C1–C2–C4 117°, O3–C2–C4 121°, C2–C4–C5 111°, C4–C5–C6 111°, C5–C6–O7 123°, C5–C6–C8 117°, O7–C6–C8 120°, C6–C8–C9 127°, C8–C9–O10 126°, C8–C9–N11 121°, O10–C9–N11 113°, C9–N11–O12 116°, C9–N11–O13 119°, O12–N11–O13 126°

22
CC(=O)CCC(=O)/C=C(/O)[N+](=O)[O-]
C -0.114 1.378 3.512
C -0.505 1.425 2.062
O -1.659 1.514 1.705
C 0.627 1.368 1.053
C 0.142 0.879 -0.296
C -0.297 -0.561 -0.224
O -0.212 -1.227 0.782
C -0.982 -1.126 -1.435
C -0.412 -1.708 -2.486
O -1.056 -2.243 -3.523
N 1.053 -1.828 -2.598
O 1.463 -2.412 -3.596
O 1.748 -1.352 -1.722
H -0.974 1.584 4.140
H 0.685 2.092 3.716
H 0.275 0.383 3.732
H 1.033 2.379 0.967
H 1.424 0.732 1.437
H -0.714 1.467 -0.632
H 0.915 0.960 -1.061
H -2.063 -1.093 -1.426
H -0.378 -2.613 -4.110